# Computed interaction energies (gas phase, molecules kept rigid in the shapes that they have in contact, zero with the same shapes far apart, ±0.4 kJ/mol)

## C#CC#C and c1cnc[nH]1, H···N

distance (Å)	interaction energy (kJ/mol)
1.76	-10.1
1.96	-20.0
2.16	-22.2
2.36	-20.9
2.56	-18.5
2.86	-14.4
3.16	-10.9
3.66	-7.0
4.16	-4.6
5.16	-2.2
6.16	-1.2
8.16	-0.5

## O=C[C@@H]1CO1 and F (hydrogen fluoride), O···H

distance (Å)	interaction energy (kJ/mol)
1.31	-5.0
1.51	-33.2
1.71	-39.0
1.91	-36.1
2.11	-30.7
2.41	-22.4
2.71	-15.8
3.21	-8.8
3.71	-5.1
4.71	-2.0
5.71	-0.9
7.71	-0.3

## CCC(Cl)CC and Cl (hydrogen chloride), Cl···Cl

distance (Å)	interaction energy (kJ/mol)
3.20	-7.6
3.40	-16.5
3.60	-18.5
3.80	-17.4
4.00	-15.2
4.30	-11.6
4.60	-8.6
5.10	-5.1
5.60	-3.2
6.60	-1.3
7.60	-0.6
9.60	-0.2

## N#CCCC=S and CN (methylamine), C···N

distance (Å)	interaction energy (kJ/mol)
2.83	-18.3
3.03	-26.1
3.23	-28.0
3.43	-26.9
3.63	-24.6
3.93	-20.4
4.23	-16.5
4.73	-11.2
5.23	-7.6
6.23	-3.7
7.23	-2.0
9.23	-0.8

## c1cnc[nH]1 and O=c1cccc[nH]1 (2-pyridone), N···H

distance (Å)	interaction energy (kJ/mol)
1.48	-23.5
1.68	-51.5
1.88	-57.7
2.08	-54.4
2.28	-47.6
2.58	-36.6
2.88	-27.4
3.38	-17.0
3.88	-10.8
4.88	-4.9
5.88	-2.6
7.88	-1.0

## CSCN(C)C and ClC(Cl)Cl (chloroform), S···H

distance (Å)	interaction energy (kJ/mol)
2.23	-11.5
2.43	-21.1
2.63	-23.2
2.83	-21.9
3.03	-19.3
3.33	-15.0
3.63	-11.2
4.13	-6.8
4.63	-4.1
5.63	-1.7
6.63	-0.8
8.63	-0.2